## Isomers (calculated, isolated molecules, 298.15 K, ±0.8 kJ/mol)

### C7H9NO4S

isomer,enthalpy above the lowest of these (kJ/mol)
C=C[C@@H](S/C=C\C(=O)OC)[N+](=O)[O-],0.0
C=C[C@@H](S/C=C/C(=O)OC)[N+](=O)[O-],5.3

### C5H12N2

isomer,enthalpy above the lowest of these (kJ/mol)
CN(C)[C@@H]1C[C@H]1N,0.0
CN(C)[C@@H]1C[C@@H]1N,3.1

### C6H12O3

isomer,enthalpy above the lowest of these (kJ/mol)
COCO/C=C/CCO,0.0
COCO/C=C\CCO,0.2